## Calculated reaction energies (isolated molecules, 298.15 K, ±0.8 kcal/mol)

reaction: type; heat of reaction (kcal/mol); Gibbs energy of reaction (kcal/mol); log10 K
- CC(C)(C)c1ccc(F)cc1 + O[N+](=O)[O-] = CC(C)(C)c1ccc(F)cc1[N+](=O)[O-] + O: nitration of the aromatic ring with nitric acid; -22.5; -20.9; 15.4
- CC(C)(C)c1ccc(F)cc1 + ClCl = CC(C)(C)c1ccc(F)c(Cl)c1 + Cl: chlorination of the aromatic ring; -27.1; -26.5; 19.4
- CC(C)(C)c1ccc(F)cc1 + C = CC(C)C + Cc1ccc(F)cc1: exchange of groups with methane; 3.1; 0.2; -0.2
- CC(C)(C)c1ccc(F)cc1 + ClCl = CC(C)(C)c1ccc(F)cc1Cl + Cl: chlorination of the aromatic ring; -25.4; -24.5; 18.0
- CC(C)(C)c1ccc(F)cc1 + O[N+](=O)[O-] = CC(C)(C)c1ccc(F)c([N+](=O)[O-])c1 + O: nitration of the aromatic ring with nitric acid; -24.1; -22.6; 16.6
- CC(C)(C)c1ccc(F)cc1 + ClCl = CC(C)(CCl)c1ccc(F)cc1 + Cl: chlorination of a saturated carbon; -28.4; -27.8; 20.4
- CS(=O)(=O)c1ccc2cc(C(=O)O)oc2c1 + O[N+](=O)[O-] = CS(=O)(=O)c1cc2oc(C(=O)O)cc2cc1[N+](=O)[O-] + O: nitration of the aromatic ring with nitric acid; -22.1; -20.3; 14.9
- CS(=O)(=O)c1ccc2cc(C(=O)O)oc2c1 + ClCl = O=C(O)c1cc2ccc(S(=O)(=O)CCl)cc2o1 + Cl: chlorination of a saturated carbon; -23.1; -22.3; 16.3
- CS(=O)(=O)c1ccc2cc(C(=O)O)oc2c1 + ClCl = CS(=O)(=O)c1cc2oc(C(=O)O)cc2cc1Cl + Cl: chlorination of the aromatic ring; -24.5; -23.7; 17.4
- CS(=O)(=O)c1ccc2cc(C(=O)O)oc2c1 = CS(=O)(=O)c1ccc2ccoc2c1 + O=C=O: loss of carbon dioxide; -6.9; -17.6; 12.9
- CS(=O)(=O)c1ccc2cc(C(=O)O)oc2c1 + ClCl = CS(=O)(=O)c1ccc2cc(C(=O)O)oc2c1Cl + Cl: chlorination of the aromatic ring; -23.5; -22.7; 16.6
- CS(=O)(=O)c1ccc2cc(C(=O)O)oc2c1 + CN = CNC(=O)c1cc2ccc(S(C)(=O)=O)cc2o1 + O: condensation of the acid with methylamine; -10.4; -10.0; 7.3
- CS(=O)(=O)c1ccc2cc(C(=O)O)oc2c1 + O[N+](=O)[O-] = CS(=O)(=O)c1ccc2c([N+](=O)[O-])c(C(=O)O)oc2c1 + O: nitration of the aromatic ring with nitric acid; -20.5; -18.4; 13.5
- CS(=O)(=O)c1ccc2cc(C(=O)O)oc2c1 + CO = COC(=O)c1cc2ccc(S(C)(=O)=O)cc2o1 + O: esterification with methanol; -5.4; -4.3; 3.1
- CCCOC(=O)C(O)F + C = CC(O)F + CCCOC=O: exchange of groups with methane; 3.2; 0.9; -0.7
- CCCOC(=O)C(O)F = CCCOC(=O)C(=O)F + [H][H]: loss of hydrogen from the alcohol; 16.3; 7.2; -5.3
- CCCOC(=O)C(O)F + O = CCCO + O=C(O)C(O)F: hydrolysis of the C(=O)-O bond; 6.1; 4.5; -3.3
- CCCOC(=O)C(O)F + C = CCCOC(C)=O + OCF: exchange of groups with methane; 2.8; -0.3; 0.3
- CCCOC(=O)C(O)F + ClCl = CC(Cl)COC(=O)C(O)F + Cl: chlorination of a saturated carbon; -30.0; -29.3; 21.5
- CCCOC(=O)C(O)F + ClCl = CCC(Cl)OC(=O)C(O)F + Cl: chlorination of a saturated carbon; -29.4; -28.8; 21.1